# Computed molecules in contact (gas phase, best geometry found, against the relaxed molecules far apart, from a machine-learned potential, ±0.1 kcal/mol)

{"pair": "C#CCCP with phenol, Oc1ccccc1", "interaction_energy_kcal_per_mol": -6.9}
{"pair": "C[P@@H]CN with ethane, CC", "interaction_energy_kcal_per_mol": -1.6}
{"pair": "guanidinium, NC(N)=[NH2+] with c1cnc[nH]1", "interaction_energy_kcal_per_mol": -27.1}
{"pair": "CC(=S)P(C)C with hydrogen bromide, Br", "interaction_energy_kcal_per_mol": -4.8}
{"pair": "CP(C)CCF with formamide, NC=O", "interaction_energy_kcal_per_mol": -7.0}
{"pair": "acetic acid, CC(=O)O with indole, c1ccc2[nH]ccc2c1", "interaction_energy_kcal_per_mol": -8.0}